## Isomers of C12H12O2, calculated (gas phase, 298.15 K, machine-learned potential, ±1 kJ/mol)

{"isomer": "C=C[C@H](O/C=C/C#CC)c1ccco1", "delta_h_relative_to_the_lowest_isomer_listed_kj_per_mol": 0}
{"isomer": "C=C[C@H](O/C=C\\C#CC)c1ccco1", "delta_h_relative_to_the_lowest_isomer_listed_kj_per_mol": 2}